## Reaction thermochemistry (calculated, isolated molecules, 298.15 K, from a machine-learned potential, ±0.04 eV)

reaction	ΔH (eV)	Gibbs energy of reaction (eV)
CC(C)(C)C1CC(c2ccccc2)OC1=O + ClCl -> CC(C)(C)C1CC(c2ccccc2Cl)OC1=O + Cl	-1.295	-1.252
CC(C)(C)C1CC(c2ccccc2)OC1=O + O[N+](=O)[O-] -> CC(C)(C)C1CC(c2ccc([N+](=O)[O-])cc2)OC1=O + O	-1.308	-1.238
CC(C)(C)C1CC(c2ccccc2)OC1=O + ClCl -> CC(C)(CCl)C1CC(c2ccccc2)OC1=O + Cl	-1.274	-1.235
CC(C)(C)C1CC(c2ccccc2)OC1=O + ClCl -> CC(C)(C)C1CC(c2cccc(Cl)c2)OC1=O + Cl	-1.266	-1.224
CC(C)c1cccc(CC(F)(F)F)c1 + O[N+](=O)[O-] -> CC(C)c1ccc([N+](=O)[O-])c(CC(F)(F)F)c1 + O	-1.180	-1.105
CC(C)c1cccc(CC(F)(F)F)c1 + ClCl -> CC(C)c1cc(Cl)cc(CC(F)(F)F)c1 + Cl	-1.274	-1.248
CC(C)c1cccc(CC(F)(F)F)c1 + ClCl -> CC(C)(Cl)c1cccc(CC(F)(F)F)c1 + Cl	-1.348	-1.288
CC(C)c1cccc(CC(F)(F)F)c1 + ClCl -> CC(CCl)c1cccc(CC(F)(F)F)c1 + Cl	-1.244	-1.215
CCNc1cccc(C(C)C)c1 + ClCl -> CCNc1cc(C(C)C)ccc1Cl + Cl	-1.347	-1.321
CCNc1cccc(C(C)C)c1 + ClCl -> CCNc1cccc(C(C)(C)Cl)c1 + Cl	-1.368	-1.310
CCNc1cccc(C(C)C)c1 + O[N+](=O)[O-] -> CCNc1cc(C(C)C)cc([N+](=O)[O-])c1 + O	-1.400	-1.339
CCNc1cccc(C(C)C)c1 + ClCl -> CCNc1cccc(C(C)C)c1Cl + Cl	-1.327	-1.281
CC(C=O)OC(F)(F)F + CN -> CN=CC(C)OC(F)(F)F + O	-0.282	-0.219
CC(C=O)OC(F)(F)F + ClCl -> O=CC(CCl)OC(F)(F)F + Cl	-1.080	-1.055
CC(C=O)OC(F)(F)F + [H][H] -> CC(CO)OC(F)(F)F	-0.897	-0.508
CC(C=O)OC(F)(F)F + NO -> CC(C=NO)OC(F)(F)F + O	-0.595	-0.526